Calculated bond strengths (gas phase, 298.15 K, from a machine-learned potential, ±0.5 kcal/mol)

O=CCC=CCBr

bond: radicals formed, bond dissociation enthalpy (kcal/mol)
C-C: [CH]=O (formyl radical) + [CH2]C=CCBr, 67.5
C-C: [CH2]C=O + [CH]=CCBr, 94.5
C-C: [CH]=CCC=O + [CH2]Br, 101.3
C-Br: [CH2]C=CCC=O + [Br] (bromine atom), 56.5
C-H: O=[C]CC=CCBr + [H] (hydrogen atom), 89.3
C-H: O=C[CH]C=CCBr + [H] (hydrogen atom), 79.6
C-H: O=CC[C]=CCBr + [H] (hydrogen atom), 109.7
C-H: O=CCC=[C]CBr + [H] (hydrogen atom), 108.4
C-H: O=CCC=C[CH]Br + [H] (hydrogen atom), 86.8

Fc1snnc1C(F)F

C-F: [F] (fluorine atom) + FC(F)c1[c]snn1, 121.5
C-C: Fc1[c]nns1 + F[CH]F, 108.3
C-F: F[CH]c1nnsc1F + [F] (fluorine atom), 109.3
C-H: F[C](F)c1nnsc1F + [H] (hydrogen atom), 98.3

NCC=NCS

C-N: [NH2] (amino radical) + [CH2]C=NCS, 74.7
C-C: [CH2]N + [CH]=NCS, 84.3
C-N: [N]=CCN + [CH2]S, 68.8
C-S: [CH2]N=CCN + [SH] (sulfanyl radical), 63.2
N-H: [NH]CC=NCS + [H] (hydrogen atom), 100.4
C-H: N[CH]C=NCS + [H] (hydrogen atom), 74.8
C-H: NC[C]=NCS + [H] (hydrogen atom), 97.4
C-H: NCC=N[CH]S + [H] (hydrogen atom), 83.0
S-H: NCC=NC[S] + [H] (hydrogen atom), 87.4

CC#CC(C)=Cc1ccc(N)cc1

C-C: [CH3] (methyl radical) + [C]#CC(C)=Cc1ccc(N)cc1, 115.9
C-C: [C]#CC + C[C]=Cc1ccc(N)cc1, 135.2
C-C: CC#C[C]=Cc1ccc(N)cc1 + [CH3] (methyl radical), 90.5
C-C: [CH]=C(C)C#CC + Nc1cc[c]cc1, 119.4
C-N: CC#CC(C)=Cc1cc[c]cc1 + [NH2] (amino radical), 104.5
C-H: [CH2]C#CC(C)=Cc1ccc(N)cc1 + [H] (hydrogen atom), 86.4
C-H: [CH2]C(C#CC)=Cc1ccc(N)cc1 + [H] (hydrogen atom), 87.4
C-H: CC#CC(C)=[C]c1ccc(N)cc1 + [H] (hydrogen atom), 105.1
C-H: CC#CC(C)=Cc1[c]cc(N)cc1 + [H] (hydrogen atom), 111.0
C-H: CC#CC(C)=Cc1c[c]c(N)cc1 + [H] (hydrogen atom), 112.8
N-H: CC#CC(C)=Cc1ccc([NH])cc1 + [H] (hydrogen atom), 88.1

C#Cc1nc2c(s1)CC(C=C(F)c1ccsc1C=O)C2

C-C: [C]#C + O=Cc1sccc1C(F)=CC1Cc2n[c]sc2C1, 137.1
C-C: C#Cc1nc2c(s1)C[CH]C2 + [CH]=C(F)c1ccsc1C=O, 102.0
C-F: C#Cc1nc2c(s1)CC(C=[C]c1ccsc1C=O)C2 + [F] (fluorine atom), 114.2
C-C: C#Cc1nc2c(s1)CC(C=[C]F)C2 + O=Cc1[c]ccs1, 121.8
C-C: C#Cc1nc2c(s1)CC(C=C(F)c1[c]scc1)C2 + [CH]=O (formyl radical), 103.5
C-H: [C]#Cc1nc2c(s1)CC(C=C(F)c1ccsc1C=O)C2 + [H] (hydrogen atom), 128.2
C-H: C#Cc1nc2c(s1)[CH]C(C=C(F)c1ccsc1C=O)C2 + [H] (hydrogen atom), 83.6
C-H: C#Cc1nc2c(s1)C[C](C=C(F)c1ccsc1C=O)C2 + [H] (hydrogen atom), 77.5
C-H: C#Cc1nc2c(s1)CC([C]=C(F)c1ccsc1C=O)C2 + [H] (hydrogen atom), 111.6
C-H: C#Cc1nc2c(s1)CC(C=C(F)c1[c]csc1C=O)C2 + [H] (hydrogen atom), 114.9
C-H: C#Cc1nc2c(s1)CC(C=C(F)c1c[c]sc1C=O)C2 + [H] (hydrogen atom), 117.5
C-H: C#Cc1nc2c(s1)CC(C=C(F)c1ccsc1[C]=O)C2 + [H] (hydrogen atom), 90.2
C-H: C#Cc1nc2c(s1)CC(C=C(F)c1ccsc1C=O)[CH]2 + [H] (hydrogen atom), 88.9